Enthalpies of isomers, computed (gas phase, 298.15 K)

C12H13ClFN (±1 kJ/mol)

isomer: relative enthalpy (kJ/mol)
- C=C[C@H](CCl)N/C=C/c1ccc(F)cc1: 0
- C=C[C@H](CCl)N/C=C\c1ccc(F)cc1: 3

C15H15N3O2S (±1.3 kJ/mol)

- N#C[C@H]1SCC[C@H]2Cc3ccc(C(N)=O)cc3[C@]21/C=N/O: 0
- N#C[C@H]1SCC[C@H]2Cc3ccc(C(N)=O)cc3[C@]21/C=N\O: 11
- N#C[C@H]1SCC[C@H]2Cc3ccc(C(N)=O)cc3[C@@]21/C=N/O: 12
- N#C[C@H]1SCC[C@H]2Cc3ccc(C(N)=O)cc3[C@@]21/C=N\O: 27

C16H23N3OS (±1.3 kJ/mol)

- O=C(N[C@H]1SCCN[C@H]2CCCCC[C@@H]12)c1ccccn1: 0
- O=C(N[C@H]1SCCN[C@H]2CCCCC[C@H]12)c1ccccn1: 4
- O=C(N[C@H]1SCCN[C@@H]2CCCCC[C@@H]21)c1ccccn1: 4
- O=C(N[C@H]1SCCN[C@@H]2CCCCC[C@H]21)c1ccccn1: 7

C18H32N4P2 (±1.4 kJ/mol)

- Cc1c(P(C)C)ccc(N)c1[C@H](CN)[C@@]12C[C@@H]1CN(P(C)C)CN2: 0
- Cc1c(P(C)C)ccc(N)c1[C@H](CN)[C@]12C[C@H]1CN(P(C)C)CN2: 2

C8H15F3N2O3S (±1.1 kJ/mol)

- CS(=O)(=O)[C@H](N)N1CC[C@H](C(F)(F)F)[C@H]1CO: 0
- CS(=O)(=O)[C@H](N)N1CC[C@@H](C(F)(F)F)[C@@H]1CO: 5
- CS(=O)(=O)[C@H](N)N1CC[C@@H](C(F)(F)F)[C@H]1CO: 19
- CS(=O)(=O)[C@H](N)N1CC[C@H](C(F)(F)F)[C@@H]1CO: 19

C9H10N2 (±2 kJ/mol)

- C=Cc1nccc(C2CC2)n1: 0
- C=Cc1ccnc(C2CC2)n1: 4
- C=Cc1ncc(C2CC2)cn1: 20
- C#Cc1ccnc(C(C)C)n1: 42
- C#Cc1nccc(C(C)C)n1: 47
- C#Cc1ncc(C(C)C)cn1: 61
- C=Cc1ccc(C2CC2)nn1: 103
- C#Cc1ccc(C(C)C)nn1: 139

C9H14O2 (±2 kJ/mol)

- CC(C)C/C=C/C(=O)CC=O: 0
- O=C(/C=C/CC1CC1)CCO: 74
- O=C(/C=C\CCO)CC1CC1: 84

C8H16N2O2 (±0.9 kJ/mol)

- CC(=O)[C@H]1CC[C@H](C)[C@@H](NN)O1: 0
- CC(=O)[C@H]1CC[C@@H](C)[C@@H](NN)O1: 8
- CC(=O)[C@H]1CC[C@H](C)[C@H](NN)O1: 10
- CC(=O)[C@H]1CC[C@@H](C)[C@H](NN)O1: 13